Computed conformers (gas phase, atoms numbered as in the SMILES, hydrogens last, machine-learned potential, ±0.1 kcal/mol)

**C[Si](C)(C)/C=C/C(=O)CC1CC1**

conformer: shape | ΔE (kcal/mol)
1: C1-Si2-C5-C6 118°; C5-C6-C7-O8 179°; C6-C7-C9-C10 173°; C7-C9-C10-C11 -162° | 0.00
2: C1-Si2-C5-C6 -1°; C5-C6-C7-O8 1°; C6-C7-C9-C10 174°; C7-C9-C10-C11 -157° | 0.27
3: C1-Si2-C5-C6 -119°; C5-C6-C7-O8 1°; C6-C7-C9-C10 67°; C7-C9-C10-C11 -162° | 0.55
4: C1-Si2-C5-C6 61°; C5-C6-C7-O8 -179°; C6-C7-C9-C10 176°; C7-C9-C10-C11 -158° | 1.06
5: C1-Si2-C5-C6 174°; C5-C6-C7-O8 -173°; C6-C7-C9-C10 77°; C7-C9-C10-C11 77° | 1.09

**C[Si](C)(C)/C=C\C(=O)CC1CC1**

1: C1-Si2-C5-C6 -62°; C5-C6-C7-O8 -2°; C6-C7-C9-C10 177°; C7-C9-C10-C11 -88° | 0.00
2: C1-Si2-C5-C6 59°; C5-C6-C7-O8 8°; C6-C7-C9-C10 172°; C7-C9-C10-C11 -86° | 0.01
3: C1-Si2-C5-C6 60°; C5-C6-C7-O8 5°; C6-C7-C9-C10 71°; C7-C9-C10-C11 77° | 0.24
4: C1-Si2-C5-C6 179°; C5-C6-C7-O8 1°; C6-C7-C9-C10 79°; C7-C9-C10-C11 -159° | 0.44

**C=CC[C@@H](CO)c1ccc(C(F)(F)F)cc1**

1: C1-C2-C3-C4 118°; C2-C3-C4-C5 175°; C3-C4-C5-O6 -175°; C4-C5-O6-H25 -60°; C3-C4-C7-C8 123° | 0.00
2: C1-C2-C3-C4 -116°; C2-C3-C4-C5 176°; C3-C4-C5-O6 -175°; C4-C5-O6-H25 -61°; C3-C4-C7-C8 122° | 0.01
3: C1-C2-C3-C4 -114°; C2-C3-C4-C5 70°; C3-C4-C5-O6 63°; C4-C5-O6-H25 69°; C3-C4-C7-C8 -39° | 0.17
4: C1-C2-C3-C4 118°; C2-C3-C4-C5 174°; C3-C4-C5-O6 -61°; C4-C5-O6-H25 -179°; C3-C4-C7-C8 -58° | 0.72
5: C1-C2-C3-C4 110°; C2-C3-C4-C5 65°; C3-C4-C5-O6 61°; C4-C5-O6-H25 69°; C3-C4-C7-C8 141° | 0.81

**COCC/C=C/OC(F)(F)F**

1: C1-O2-C3-C4 -178°; O2-C3-C4-C5 63°; C3-C4-C5-C6 121°; C5-C6-O7-C8 -180°; C6-O7-C8-F9 -180° | 0.00
2: C1-O2-C3-C4 180°; O2-C3-C4-C5 179°; C3-C4-C5-C6 117°; C5-C6-O7-C8 -178°; C6-O7-C8-F9 -60° | 0.32
3: C1-O2-C3-C4 178°; O2-C3-C4-C5 -68°; C3-C4-C5-C6 113°; C5-C6-O7-C8 176°; C6-O7-C8-F9 -61° | 0.51
4: C1-O2-C3-C4 -179°; O2-C3-C4-C5 -67°; C3-C4-C5-C6 13°; C5-C6-O7-C8 -179°; C6-O7-C8-F9 60° | 0.62
5: C1-O2-C3-C4 -180°; O2-C3-C4-C5 -180°; C3-C4-C5-C6 -1°; C5-C6-O7-C8 180°; C6-O7-C8-F9 -180° | 1.13

**O=C(O)[C@@H]1CC(=O)N(Cl)C1**

1: O1-C2-O3-H11 -1°; O1-C2-C4-C5 112° | 0.00
2: O1-C2-O3-H11 0°; O1-C2-C4-C5 124° | 0.36
3: O1-C2-O3-H11 -180°; O1-C2-C4-C5 120° | 5.49
4: O1-C2-O3-H11 180°; O1-C2-C4-C5 118° | 6.19

**O=C(O)[C@@H](O)C[C@H]1CO1**

1: O1-C2-O3-H10 179°; O1-C2-C4-O5 -172°; C2-C4-O5-H12 98°; C2-C4-C6-C7 -61°; C4-C6-C7-C8 -129°; hydrogen bond O3-H···O5 1.92 Å; hydrogen bond O5-H···O9 1.92 Å | 0.00
2: O1-C2-O3-H10 -177°; O1-C2-C4-O5 8°; C2-C4-O5-H12 -10°; C2-C4-C6-C7 93°; C4-C6-C7-C8 -131°; hydrogen bond O3-H···O9 1.72 Å; hydrogen bond O5-H···O1 1.97 Å | 0.62
3: O1-C2-O3-H10 1°; O1-C2-C4-O5 -1°; C2-C4-O5-H12 -1°; C2-C4-C6-C7 178°; C4-C6-C7-C8 -142°; hydrogen bond O5-H···O1 2.06 Å | 0.91
4: O1-C2-O3-H10 1°; O1-C2-C4-O5 -1°; C2-C4-O5-H12 -4°; C2-C4-C6-C7 -59°; C4-C6-C7-C8 96°; hydrogen bond O5-H···O1 2.07 Å | 1.46
5: O1-C2-O3-H10 0°; O1-C2-C4-O5 -3°; C2-C4-O5-H12 0°; C2-C4-C6-C7 177°; C4-C6-C7-C8 93°; hydrogen bond O5-H···O1 2.06 Å | 1.69